# Electron affinities of radicals, calculated (gas phase, 298.15 K, ±2 kJ/mol)

radical	anion	electron affinity (kJ/mol)
CP(C)c1cnc2c(c1)CCCC[N]2	CP(C)c1cnc2c(c1)CCCC[N-]2	206